# Cube of single atoms of C, Cl and Mg, C7Cl6Mg6, computed

Start (Å):
C (-0.08, 0.07, 0.01); Cl (1.95, -0.04, -0.06); Mg (3.96, 0.02, -0.05); C (4.12, 1.76, -0.01); Cl (4.08, 3.58, -0.07); Mg (2.49, 4.01, 0.02); C (0.49, 4.03, 0.00); Cl (0.12, 2.75, 0.02); Mg (-0.07, 0.02, 2.84); C (2.79, -0.05, 4.06); Cl (4.03, 0.59, 4.16); Mg (4.06, 2.55, 4.03); C (3.57, 4.04, 4.03); Cl (1.71, 4.06, 3.97); Mg (0.12, 3.89, 3.96); C (-0.07, 1.86, 3.97); Cl (4.00, 0.09, 2.05); Mg (4.15, 4.09, 1.96); C (-0.00, 3.95, 1.89)

Relaxed: C7Cl6Mg6
Energy released: 55.3 eV, ±2%

Relaxed positions (Å):
C 1.20 0.57 -0.04
Cl 2.21 -0.47 -1.27
Mg 3.40 1.16 0.01
C 3.39 3.33 -0.06
Cl 5.04 2.85 -0.63
Mg 1.28 2.90 -0.40
C 0.69 4.32 0.99
Cl -0.28 1.12 -0.96
Mg 1.27 -0.12 1.97
C 0.80 0.77 3.75
Cl 4.18 0.16 5.74
Mg 3.01 1.54 4.46
C 3.28 3.57 3.70
Cl 2.98 4.76 5.12
Mg 1.00 3.85 4.04
C 0.68 1.83 4.40
Cl 3.70 0.04 2.03
Mg 2.93 4.39 1.75
C 0.65 4.70 2.17


# Fish of single atoms of C, C15

Start (Å):
C 3.72 -0.05 0.05
C 2.50 0.61 0.01
C 1.34 1.15 0.06
C 0.21 1.69 0.01
C -0.87 1.17 -0.02
C -1.77 0.43 0.05
C -2.79 -0.66 0.05
C -3.63 -1.32 0.03
C -3.69 -0.03 0.07
C -3.76 1.26 -0.06
C -2.74 0.54 -0.02
C -0.74 -1.17 0.06
C 0.25 -1.78 0.04
C 1.41 -1.19 0.05
C 2.42 -0.60 -0.08

Relaxed: C15
Energy released: 40.3 eV, ±2%

Relaxed positions (Å):
C (3.17, -0.21, 0.07); C (3.00, 1.13, 0.06); C (2.05, 1.93, 0.04); C (0.70, 1.96, 0.01); C (-0.45, 1.54, 0.00); C (-1.48, 0.60, -0.00); C (-2.63, -1.35, 0.01); C (-3.87, -1.90, 0.02); C (-3.72, -0.39, -0.01); C (-4.23, 1.03, -0.04); C (-2.90, 0.81, -0.02); C (-1.31, -0.81, 0.02); C (-0.08, -1.47, 0.04); C (1.15, -1.58, 0.05); C (2.44, -1.22, 0.06)


# Star of single atoms of Na, Na20

Start (Å):
Na -0.84 6.50 0.03
Na -1.63 4.08 -0.08
Na -2.50 1.56 0.07
Na -3.17 -0.82 0.05
Na -4.04 -3.35 0.04
Na -4.79 -5.83 0.03
Na -2.38 -5.10 -0.01
Na -0.28 -3.57 -0.11
Na 1.86 -1.99 0.05
Na 3.91 -0.57 0.09
Na 5.94 0.86 0.01
Na 8.17 2.55 -0.05
Na 3.84 2.80 -0.01
Na 1.23 2.79 -0.05
Na -3.97 2.79 -0.01
Na -6.47 2.69 -0.11
Na -6.07 1.04 -0.04
Na 2.36 -5.21 -0.12
Na 4.36 -6.62 -0.02
Na 4.03 -3.26 0.06

Relaxed: Na20
Energy released: 15.5 eV, ±2%

Relaxed positions (Å):
Na 3.11 2.54 1.20
Na 0.17 4.54 0.45
Na 0.42 2.31 3.63
Na -1.60 -0.52 2.99
Na -3.27 -3.38 1.54
Na -0.67 -5.39 -0.17
Na -0.41 -2.05 -0.05
Na -3.05 -3.06 -2.25
Na -0.83 -0.16 -3.15
Na 2.14 -0.75 2.37
Na 2.67 -0.96 -3.44
Na 4.40 -0.27 -0.41
Na 1.80 2.23 -2.32
Na -0.08 1.21 0.27
Na -2.87 2.82 1.74
Na -2.23 2.97 -1.94
Na -3.37 -0.09 -0.36
Na 0.39 -3.60 -3.18
Na 0.13 -3.71 3.06
Na 2.68 -3.32 -0.17

Heated to 2200 K, 1.5 ps at each temperature: Na16, Na2 and 2 Na